Reaction enthalpies from bond strengths, computed (gas phase, 298.15 K, bond dissociation enthalpies in kcal/mol, from a machine-learned potential, ±0.5 kcal/mol)

CS(=O)(=O)C=NCF + water, O -> OCF + CS(=O)(=O)C=N: ΔH 5.7 kcal/mol
  broken: C-N in CS(=O)(=O)C=NCF 80.6, O-H in water, O 118.6
  formed: C-O in OCF 103.1, N-H in CS(=O)(=O)C=N 90.4